# Electron affinities of radicals (calculated, gas phase, 298.15 K, from a machine-learned potential, ±0.5 kcal/mol)

{"radical": "C=CCC(C)[CH]C(N)=O", "anion": "C=CCC(C)[CH-]C(N)=O", "electron_affinity_kcal_per_mol": 37.2}
{"radical": "C=CCC(C)[CH]C(=O)O", "anion": "C=CCC(C)[CH-]C(=O)O", "electron_affinity_kcal_per_mol": 42.1}
{"radical": "C=CCC(C)CC([NH])=O", "anion": "C=CCC(C)CC([NH-])=O", "electron_affinity_kcal_per_mol": 67.5}
{"radical": "C=CCC(C)CC([O])=O", "anion": "C=CCC(C)CC(=O)[O-]", "electron_affinity_kcal_per_mol": 79.5}